Calculated positions (nm) and forces (kJ/mol/nm, ±9), a distorted molecule. Atoms in the order of the SMILES, hydrogens last

# O=C(CC(F)F)CC1CC1

Energy above the relaxed shape: 25.6 kJ/mol

{"atoms": ["O", "C", "C", "C", "F", "F", "C", "C", "C", "C", "H", "H", "H", "H", "H", "H", "H", "H", "H", "H"],
 "positions": [[-0.1518, 0.0773, -0.0959], [-0.0909, -0.0231, -0.0665], [-0.167, -0.151, -0.0348], [-0.2348, -0.1361, 0.0989], [-0.3052, -0.2482, 0.1284], [-0.1405, -0.1215, 0.1963], [0.0594, -0.029, -0.0564], [0.1247, 0.1081, -0.0797], [0.1395, 0.1926, 0.048], [0.2611, 0.1256, -0.01], [-0.2438, -0.1655, -0.1106], [-0.1019, -0.2382, -0.031], [-0.3019, -0.0506, 0.1039], [0.0838, -0.0736, 0.0406], [0.0939, -0.1012, -0.1313], [0.1072, 0.1541, -0.1661], [0.1286, 0.299, 0.0339], [0.1012, 0.155, 0.1418], [0.3324, 0.1868, -0.0628], [0.3042, 0.0433, 0.0453]],
 "forces": [[16.0, -30.0, -2.0], [-19.0, -56.0, 1.0], [-12.0, 3.0, 7.0], [-7.0, -5.0, -27.0], [-2.0, -4.0, 9.0], [1.0, -2.0, 7.0], [42.0, 729.0, -702.0], [1171.0, -2741.0, 5468.0], [72.0, -48.0, -961.0], [-671.0, 328.0, -590.0], [2.0, -4.0, 6.0], [-1.0, -1.0, 8.0], [0.0, 7.0, 6.0], [120.0, 236.0, -30.0], [-46.0, -60.0, 19.0], [-614.0, 1716.0, -3141.0], [96.0, 55.0, 112.0], [-132.0, -101.0, -139.0], [96.0, 77.0, 102.0], [-114.0, -99.0, -154.0]]}